Reaction enthalpies from bond strengths (calculated, isolated molecules, 298.15 K, bond dissociation enthalpies in kcal/mol, machine-learned potential, ±0.6 kcal/mol)

CS(=O)(=O)CC(=O)c1cccc(CO)c1 + hydrogen peroxide, OO → CS(=O)(=O)CC(=O)O + OCc1cccc(O)c1: ΔH -70.4 kcal/mol
  broken: C-C in CS(=O)(=O)CC(=O)c1cccc(CO)c1 101.3, O-O in hydrogen peroxide, OO 50.1
  formed: C-O in CS(=O)(=O)CC(=O)O 110.2, C-O in OCc1cccc(O)c1 111.6